## Computed conformers (isolated molecules, atoms numbered as in the SMILES, hydrogens last, machine-learned potential, ±0.4 kJ/mol)

### C[C@H]([C@H]1CCCOC1)N(C)C

conformer,shape,relative energy (kJ/mol)
1,C1-C2-C3-C4 58°; C1-C2-N9-C10 54°; C2 on C3 equatorial,0.0
2,C1-C2-C3-C4 -65°; C1-C2-N9-C10 -176°; C2 on C3 equatorial,6.8
3,C1-C2-C3-C4 164°; C1-C2-N9-C10 36°; C2 on C3 equatorial,10.4
4,C1-C2-C3-C4 -30°; C1-C2-N9-C10 -61°; C2 on C3 equatorial,12.8
5,C1-C2-C3-C4 144°; C1-C2-N9-C10 -171°; C2 on C3 equatorial,17.1

### C[C@H]([C@@H]1CCCS1)[C@]1(C)CC[C@H](O)N[C@H]2SCN[C@]21C#N

conformer,shape,relative energy (kJ/mol)
1,C1-C2-C3-C4 76°; C1-C2-C8-C9 54°; C11-C12-O13-H41 176°,0.0
2,C1-C2-C3-C4 77°; C1-C2-C8-C9 60°; C11-C12-O13-H41 51°,2.9
3,C1-C2-C3-C4 55°; C1-C2-C8-C9 156°; C11-C12-O13-H41 49°,10.8
4,C1-C2-C3-C4 154°; C1-C2-C8-C9 53°; C11-C12-O13-H41 175°,23.1

### C[C@H]([C@H]1CCCS1)N(Cc1cscc1S(N)(=O)=O)c1ccoc1

conformer,shape,relative energy (kJ/mol)
1,C1-C2-C3-C4 63°; C1-C2-N8-C9 -75°; C2-N8-C9-C10 -162°; N8-C9-C10-C11 31°; C13-C14-S15-N16 121°,0.0
2,C1-C2-C3-C4 51°; C1-C2-N8-C9 -153°; C2-N8-C9-C10 59°; N8-C9-C10-C11 -125°; C13-C14-S15-N16 -146°,4.8
3,C1-C2-C3-C4 53°; C1-C2-N8-C9 -151°; C2-N8-C9-C10 64°; N8-C9-C10-C11 -123°; C13-C14-S15-N16 -145°,5.3
4,C1-C2-C3-C4 174°; C1-C2-N8-C9 37°; C2-N8-C9-C10 150°; N8-C9-C10-C11 -27°; C13-C14-S15-N16 -6°,6.5

### C[C@H]([C@H]1CCCc2[nH]ccc2C1)n1cncn1

conformer,shape,relative energy (kJ/mol)
1,C1-C2-C3-C4 -60°; C1-C2-N13-C14 13°,0.0
2,C1-C2-C3-C4 175°; C1-C2-N13-C14 -131°,1.1
3,C1-C2-C3-C4 57°; C1-C2-N13-C14 -116°,1.3
4,C1-C2-C3-C4 -57°; C1-C2-N13-C14 -146°,1.6
5,C1-C2-C3-C4 168°; C1-C2-N13-C14 41°,2.7

### C[C@H]([C@H]1CCCc2cccc(C(F)(F)F)c2C1)n1cnnc1

conformer,shape,relative energy (kJ/mol)
1,C1-C2-C3-C4 169°; C10-C11-C12-F13 119°; C1-C2-N18-C19 -135°,0.0
2,C1-C2-C3-C4 -63°; C10-C11-C12-F13 -3°; C1-C2-N18-C19 27°,0.4
3,C1-C2-C3-C4 48°; C10-C11-C12-F13 -2°; C1-C2-N18-C19 -121°,6.9
4,C1-C2-C3-C4 51°; C10-C11-C12-F13 -121°; C1-C2-N18-C19 72°,12.3

### C[C@H]([C@H]1CCCc2ccccc2N1)[C@H]1CC[C@H](C(F)(F)F)[C@H](O)N1

conformer,shape,relative energy (kJ/mol)
1,C1-C2-C3-C4 46°; C1-C2-C14-C15 -71°; C16-C17-C18-F19 179°; C17-C22-O23-H48 52°; C2 on C14 equatorial; C18 on C17 equatorial; O23 on C22 axial,0.0
2,C1-C2-C3-C4 65°; C1-C2-C14-C15 -55°; C16-C17-C18-F19 -61°; C17-C22-O23-H48 51°; C2 on C14 equatorial; C18 on C17 equatorial; O23 on C22 axial,4.3
3,C1-C2-C3-C4 -63°; C1-C2-C14-C15 173°; C16-C17-C18-F19 161°; C17-C22-O23-H48 -173°; C2 on C14 axial; C18 on C17 axial; O23 on C22 equatorial,4.7
4,C1-C2-C3-C4 -177°; C1-C2-C14-C15 -60°; C16-C17-C18-F19 -51°; C17-C22-O23-H48 -178°; C2 on C14 equatorial; C18 on C17 equatorial; O23 on C22 axial,16.2